## Geometry (computed, gas phase, Å, at the energy minimum)

31
C11H16NO2P
C -2.6211 -2.0407 0.3526
H -1.4601 -3.3895 -0.8285
H 1.1714 -0.3706 2.7008
C 0.0584 1.4559 -1.3202
H -0.3819 0.4706 -1.1679
C 1.9809 2.9825 -0.8946
C -1.4420 -0.4362 1.6639
N -3.8900 -2.6251 -0.0933
C 2.3787 0.5344 -1.1555
H 1.9775 -0.4727 -1.0437
H 0.6950 -2.3962 -0.0829
H 2.5166 1.6611 1.5859
H -3.5928 -0.6098 1.6074
O -3.8375 -3.5822 -0.8520
H 3.3418 0.5816 -0.6456
C -0.2400 -1.9996 0.2892
C -0.2245 -0.9312 1.1866
H 0.1867 1.6045 -2.3947
C 1.4139 1.5874 -0.6216
C -2.6464 -0.9839 1.2508
H 2.5512 0.7002 -2.2217
C -1.4355 -2.5638 -0.1354
H 2.0735 3.1335 -1.9720
C 1.0740 -0.3109 1.6142
O -4.9234 -2.1206 0.3208
P 1.1562 1.5096 1.2254
H -0.6474 2.2025 -0.9553
H 2.9692 3.1045 -0.4498
H 1.9132 -0.8530 1.1815
H -1.4440 0.3952 2.3556
H 1.3288 3.7625 -0.4997

Structure: CC(C)(C)[P@@H]Cc1ccc([N+](=O)[O-])cc1